**Bond dissociation enthalpies (calculated, gas phase, 298.15 K, from a machine-learned potential, ±2 kJ/mol)**

CS(=O)(=O)c1cccc2ccc(N)cc12

{"bond": "C-S", "radicals_formed": "[CH3] + Nc1ccc2cccc([S](=O)=O)c2c1", "bond_dissociation_enthalpy_kj_per_mol": 301}
{"bond": "C-S", "radicals_formed": "C[S](=O)=O + Nc1ccc2ccc[c]c2c1", "bond_dissociation_enthalpy_kj_per_mol": 349}
{"bond": "C-N", "radicals_formed": "CS(=O)(=O)c1cccc2cc[c]cc12 + [NH2]", "bond_dissociation_enthalpy_kj_per_mol": 443}
{"bond": "C-H", "radicals_formed": "[CH2]S(=O)(=O)c1cccc2ccc(N)cc12 + [H]", "bond_dissociation_enthalpy_kj_per_mol": 436}
{"bond": "C-H", "radicals_formed": "CS(=O)(=O)c1[c]ccc2ccc(N)cc12 + [H]", "bond_dissociation_enthalpy_kj_per_mol": 479}
{"bond": "C-H", "radicals_formed": "CS(=O)(=O)c1c[c]cc2ccc(N)cc12 + [H]", "bond_dissociation_enthalpy_kj_per_mol": 475}
{"bond": "C-H", "radicals_formed": "CS(=O)(=O)c1cc[c]c2ccc(N)cc12 + [H]", "bond_dissociation_enthalpy_kj_per_mol": 473}
{"bond": "C-H", "radicals_formed": "CS(=O)(=O)c1cccc2[c]cc(N)cc12 + [H]", "bond_dissociation_enthalpy_kj_per_mol": 474}
{"bond": "C-H", "radicals_formed": "CS(=O)(=O)c1cccc2c[c]c(N)cc12 + [H]", "bond_dissociation_enthalpy_kj_per_mol": 474}
{"bond": "N-H", "radicals_formed": "CS(=O)(=O)c1cccc2ccc([NH])cc12 + [H]", "bond_dissociation_enthalpy_kj_per_mol": 383}
{"bond": "C-H", "radicals_formed": "CS(=O)(=O)c1cccc2ccc(N)[c]c12 + [H]", "bond_dissociation_enthalpy_kj_per_mol": 475}

C=COC(C=CC(=C)C)C1CO1

{"bond": "C-O", "radicals_formed": "[CH]=C + C=C(C)C=CC([O])C1CO1", "bond_dissociation_enthalpy_kj_per_mol": 423}
{"bond": "C-O", "radicals_formed": "C=C[O] + C=C(C)C=C[CH]C1CO1", "bond_dissociation_enthalpy_kj_per_mol": 186}
{"bond": "C-C", "radicals_formed": "C=CO[CH]C1CO1 + [CH]=CC(=C)C", "bond_dissociation_enthalpy_kj_per_mol": 405}
{"bond": "C-C", "radicals_formed": "[CH]=CC(OC=C)C1CO1 + C=[C]C", "bond_dissociation_enthalpy_kj_per_mol": 480}
{"bond": "C-C", "radicals_formed": "C=[C]C=CC(OC=C)C1CO1 + [CH3]", "bond_dissociation_enthalpy_kj_per_mol": 389}
{"bond": "C-C", "radicals_formed": "C=CO[CH]C=CC(=C)C + [CH]1CO1", "bond_dissociation_enthalpy_kj_per_mol": 313}
{"bond": "C-H", "radicals_formed": "[CH]=COC(C=CC(=C)C)C1CO1 + [H]", "bond_dissociation_enthalpy_kj_per_mol": 473}
{"bond": "C-H", "radicals_formed": "C=[C]OC(C=CC(=C)C)C1CO1 + [H]", "bond_dissociation_enthalpy_kj_per_mol": 457}
{"bond": "C-H", "radicals_formed": "C=CO[C](C=CC(=C)C)C1CO1 + [H]", "bond_dissociation_enthalpy_kj_per_mol": 326}
{"bond": "C-H", "radicals_formed": "C=COC([C]=CC(=C)C)C1CO1 + [H]", "bond_dissociation_enthalpy_kj_per_mol": 461}
{"bond": "C-H", "radicals_formed": "C=COC(C=[C]C(=C)C)C1CO1 + [H]", "bond_dissociation_enthalpy_kj_per_mol": 432}
{"bond": "C-H", "radicals_formed": "[CH]=C(C)C=CC(OC=C)C1CO1 + [H]", "bond_dissociation_enthalpy_kj_per_mol": 472}
{"bond": "C-H", "radicals_formed": "[CH2]C(=C)C=CC(OC=C)C1CO1 + [H]", "bond_dissociation_enthalpy_kj_per_mol": 383}
{"bond": "C-H", "radicals_formed": "C=COC(C=CC(=C)C)[C]1CO1 + [H]", "bond_dissociation_enthalpy_kj_per_mol": 435}
{"bond": "C-H", "radicals_formed": "C=COC(C=CC(=C)C)C1[CH]O1 + [H]", "bond_dissociation_enthalpy_kj_per_mol": 435}